**Calculated bonds broken and formed (gas phase, 298.15 K, bond dissociation enthalpies in kJ/mol, ±2 kJ/mol)**

CSc1cc(C=O)on1 + Br (hydrogen bromide) → CSc1cc(Br)on1 + C=O (formaldehyde); broken C-C in CSc1cc(C=O)on1 425.4, Br-H in Br (hydrogen bromide) 364.7; formed C-Br in CSc1cc(Br)on1 352.2, C-H in C=O (formaldehyde) 368.5; ΔH 790.1 - 720.7 = 69.4 kJ/mol

CSCCCC(C)(C)C + O (water) → CC(C)(C)CO + CCSC; broken C-C in CSCCCC(C)(C)C 367.8, O-H in O (water) 496.4; formed C-O in CC(C)(C)CO 397.2, C-H in CCSC 420.2; ΔH 864.2 - 817.4 = 46.8 kJ/mol

C=CCOC(=O)c1cccc(SC)c1 + F (hydrogen fluoride) → CF (fluoromethane) + C=CCOC(=O)c1cccc(S)c1; broken C-S in C=CCOC(=O)c1cccc(SC)c1 285.7, F-H in F (hydrogen fluoride) 570.3; formed C-F in CF (fluoromethane) 461.5, S-H in C=CCOC(=O)c1cccc(S)c1 338.8; ΔH 856.0 - 800.3 = 55.7 kJ/mol

COc1ccc2cccc(Br)c2c1 + C (methane) → COc1ccc2cccc(C)c2c1 + Br (hydrogen bromide); broken C-Br in COc1ccc2cccc(Br)c2c1 346.7, C-H in C (methane) 438.0; formed C-C in COc1ccc2cccc(C)c2c1 433.5, Br-H in Br (hydrogen bromide) 364.7; ΔH 784.7 - 798.2 = -13.5 kJ/mol

O=[N+]([O-])C(Cl)CCCl + C (methane) → CCl (chloromethane) + CCC(Cl)[N+](=O)[O-]; broken Cl-C in O=[N+]([O-])C(Cl)CCCl 352.6, C-H in C (methane) 438.0; formed Cl-C in CCl (chloromethane) 349.7, C-H in CCC(Cl)[N+](=O)[O-] 428.5; ΔH 790.6 - 778.2 = 12.4 kJ/mol